Calculated proton affinities (isolated molecules, 298.15 K, machine-learned potential, ±2 kJ/mol):

O=CCC(=O)OCCc1ccccc1

ion formed,atom,proton affinity (kJ/mol)
O=CCC(=[OH+])OCCc1ccccc1,O,875

C#CC1COCC(Cl)C1

ion formed,atom,proton affinity (kJ/mol)
C#CC1C[OH+]CC(Cl)C1,O,800

CN(Cc1ccco1)[N+](=O)[O-]

ion formed,atom,proton affinity (kJ/mol)
C[NH+](Cc1ccco1)[N+](=O)[O-],N,831

COCC1CC1OC

ion formed,atom,proton affinity (kJ/mol)
COCC1CC1[OH+]C,O,885
COC1CC1C[OH+]C,O,878

c1ccc(Oc2ccn[nH]2)cc1

ion formed,atom,proton affinity (kJ/mol)
c1ccc(Oc2cc[nH+][nH]2)cc1,N,927
c1ccc([OH+]c2ccn[nH]2)cc1,O,730

COCCC(O)[Si](C)(C)C

ion formed,atom,proton affinity (kJ/mol)
C[OH+]CCC(O)[Si](C)(C)C,O,896
COCCC([OH2+])[Si](C)(C)C,O,895